## Electron affinities of radicals, computed (isolated molecules, 298.15 K, machine-learned potential, ±2 kJ/mol)

radical	anion	electron affinity (kJ/mol)
C=CC1CCC(=O)[C](N)C1	C=CC1CCC(=O)[C-](N)C1	109.0
C=CC1CCC(=O)[C](N(C)C)C1	C=CC1CCC(=O)[C-](N(C)C)C1	130.5
C=CC1CCC(=O)C([NH])C1	C=CC1CCC(=O)C([NH-])C1	143.6
C=CC1C[CH]C(=O)C(N(C)C)C1	C=CC1C[CH-]C(=O)C(N(C)C)C1	174.5
C=CC1CCC(=O)[C](Cc2ccccc2)C1	C=CC1CCC(=O)[C-](Cc2ccccc2)C1	179.2
C=CC1C[CH]C(=O)C(N)C1	C=CC1C[CH-]C(=O)C(N)C1	181.5
C=CC1C[CH]C(=O)C(Cc2ccccc2)C1	C=CC1C[CH-]C(=O)C(Cc2ccccc2)C1	187.9
C=CC1CCC(=O)[C](Cl)C1	C=CC1CCC(=O)[C-](Cl)C1	191.5
C=CC1C[CH]C(=O)C(Cl)C1	C=CC1C[CH-]C(=O)C(Cl)C1	198.6